## Geometry and vibrations, computed (isolated molecules, Å, at the energy minimum)

### C[C@H]1C[C@H]2[C@@H](Cc3ccnnn3)C[C@H]2CC[C@H]1[N+](=O)[O-], C14H20N4O2

40
C[C@H]1C[C@H]2[C@@H](Cc3ccnnn3)C[C@H]2CC[C@H]1[N+](=O)[O-]
H 0.974 -2.106 -2.657
C 3.790 1.921 3.071
H -1.626 -3.370 -1.141
C -0.096 -1.925 -0.778
N 4.496 0.902 2.566
H -0.217 -0.504 1.508
O -2.375 -2.907 -3.302
H -0.047 0.121 -1.480
H 1.928 -2.517 -1.236
H -2.410 0.501 1.453
H -2.628 -1.950 0.547
H -2.020 2.835 0.661
H -3.785 0.212 -0.467
C -1.512 -2.290 -1.226
N -1.724 -2.063 -2.704
C 2.367 1.860 1.210
N 4.138 0.382 1.409
H -0.190 1.845 1.998
C -1.436 2.019 0.239
H -1.290 2.199 -0.828
H 1.343 2.013 -0.638
O -1.274 -1.046 -3.214
H -2.431 0.221 -1.569
C -1.907 0.570 0.485
H 2.126 3.270 2.832
C -0.106 1.655 0.925
H 0.713 -3.649 -1.836
C 0.225 -0.439 -0.584
H 1.309 -0.360 -0.483
C 0.939 -2.592 -1.683
C 1.179 2.285 0.404
H 4.143 2.301 4.019
C 2.695 2.447 2.424
H 1.082 3.372 0.458
H -0.019 -2.396 0.209
C -2.687 -1.634 -0.498
C -2.748 -0.108 -0.578
C -0.418 0.153 0.660
N 3.098 0.844 0.731
H -3.598 -2.073 -0.906

Frequencies (harmonic, cm-1): 17, 35, 38, 51, 73, 104, 130, 169, 192, 198, 223, 253, 268, 271, 304, 321, 336, 359, 374, 392, 416, 465, 503, 524, 549, 555, 614, 639, 685, 724, 738, 784, 813, 825, 848, 857, 878, 887, 890, 899, 924, 954, 968, 974, 983, 987, 1007, 1008, 1018, 1060, 1079, 1091, 1093, 1100, 1112, 1133, 1135, 1158, 1167, 1195, 1198, 1209, 1244, 1252, 1261, 1269, 1279, 1283, 1302, 1316, 1322, 1333, 1345, 1352, 1361, 1382, 1388, 1391, 1399, 1408, 1412, 1422, 1422, 1435, 1486, 1488, 1495, 1498, 1504, 1513, 1521, 1578, 1602, 1616, 3002, 3029, 3035, 3036, 3037, 3043, 3044, 3048, 3050, 3054, 3086, 3091, 3099, 3102, 3112, 3113, 3115, 3128, 3191, 3206
Zero-point energy: 9.190 eV
Entropy at 298.15 K (vibrations below 60 cm^-1 counted as 60): 565.8 J/(mol K)
Rotational constants (GHz): 0.704, 0.186, 0.161

### C[C@H]1C[C@H]2[C@H](CCOC(=O)[C@H]3CCCSC3)CCN[C@@H]2CN1, C17H30N2O2S

52
C[C@H]1C[C@H]2[C@H](CCOC(=O)[C@H]3CCCSC3)CCN[C@@H]2CN1
H -3.199 -1.648 -3.625
C -0.186 2.591 1.715
C -0.788 0.959 -1.443
H -1.162 -1.618 -0.273
H 0.901 -3.017 0.323
H 3.215 1.830 4.242
H -4.538 -1.668 -2.468
H 0.862 -4.310 -2.273
S 2.842 2.151 1.927
C -2.907 -0.358 -1.937
C -0.913 -4.105 -1.304
H -0.467 0.321 0.608
C 1.179 -3.023 -0.737
H 1.509 1.563 3.848
H 3.189 -2.314 -0.394
C -1.447 -2.843 -1.969
H -3.244 -0.302 -0.900
H -1.251 -4.114 -0.264
C -0.832 -1.606 -1.320
C 0.689 -1.712 -1.354
H -3.300 -3.640 -2.211
O -0.693 1.896 2.559
H -1.988 1.175 0.362
H 2.641 4.530 1.533
H 1.146 -0.874 -0.821
H 0.711 5.247 3.592
C 2.684 -3.164 -0.850
H -1.328 -4.991 -1.788
C -1.379 -0.342 -1.992
H -3.309 0.509 -2.466
H 3.020 -4.078 -0.365
C 2.364 2.218 3.687
H -1.091 -0.395 -3.050
C -0.946 1.124 0.051
O -0.294 2.359 0.399
H -1.129 -2.852 -3.030
H 2.880 4.285 3.876
H 0.137 4.649 1.446
H 2.981 -3.205 -1.901
H 0.276 1.012 -1.679
C 0.646 3.835 1.968
C 2.024 3.656 1.330
H 1.939 3.535 0.253
C 0.753 4.166 3.464
H -0.112 3.742 3.971
C -3.452 -1.636 -2.553
H 1.037 -1.657 -2.394
N 0.539 -4.202 -1.318
H 1.916 3.665 5.200
H -1.263 1.805 -1.944
C 2.034 3.638 4.116
N -2.896 -2.786 -1.850

Frequencies (harmonic, cm-1): 9, 13, 44, 46, 74, 97, 103, 106, 134, 141, 165, 185, 222, 236, 241, 251, 278, 294, 322, 334, 339, 354, 370, 380, 397, 419, 430, 449, 470, 484, 512, 558, 589, 613, 622, 648, 665, 708, 777, 784, 790, 809, 821, 836, 853, 862, 881, 895, 904, 927, 936, 950, 972, 982, 985, 994, 1010, 1025, 1037, 1050, 1060, 1065, 1081, 1106, 1110, 1123, 1124, 1142, 1156, 1166, 1167, 1172, 1175, 1185, 1200, 1212, 1220, 1222, 1232, 1257, 1265, 1268, 1292, 1297, 1301, 1309, 1309, 1320, 1328, 1338, 1340, 1346, 1351, 1370, 1373, 1382, 1383, 1387, 1395, 1397, 1401, 1408, 1415, 1425, 1440, 1478, 1479, 1484, 1485, 1485, 1491, 1495, 1496, 1503, 1505, 1506, 1510, 1510, 1523, 1788, 2879, 2932, 2985, 2991, 3004, 3011, 3027, 3029, 3031, 3037, 3039, 3041, 3058, 3061, 3064, 3065, 3068, 3076, 3079, 3082, 3082, 3084, 3104, 3110, 3122, 3122, 3130, 3130, 3489, 3513
Zero-point energy: 12.682 eV
Entropy at 298.15 K (vibrations below 60 cm^-1 counted as 60): 634.6 J/(mol K)
Rotational constants (GHz): 0.436, 0.126, 0.107

### C[C@H]1C[C@@H]2[C@H](CCOC(=O)[C@H]3CCCSC3)CCN[C@H]2CN1, C17H30N2O2S

52
C[C@H]1C[C@@H]2[C@H](CCOC(=O)[C@H]3CCCSC3)CCN[C@H]2CN1
H 4.164 -0.264 -3.257
H 3.580 3.921 -2.821
C -1.302 -1.199 3.608
H -5.185 -2.335 3.558
H -1.055 1.264 2.617
H 5.423 3.581 -1.191
H -0.568 1.287 -1.088
H -3.245 -0.592 3.576
C 3.368 3.434 -1.868
H -1.674 -3.025 1.276
C -0.006 -1.132 -2.216
H 3.019 4.204 -1.176
H -4.956 -1.343 2.110
O 1.067 -0.177 -2.096
C 2.665 1.289 -3.035
O 1.098 -0.008 -4.336
C -0.958 0.950 -0.128
H 0.397 -1.623 -0.189
H 4.469 2.359 -0.350
C -2.493 -2.305 1.345
C 0.108 1.112 0.955
C 1.532 0.314 -3.259
H 3.706 0.070 -1.583
C 4.651 2.825 -1.321
N -0.314 0.656 2.280
C -0.480 -1.487 -0.823
H 0.377 -2.004 -2.744
C 2.269 2.392 -2.049
H -1.805 1.598 0.119
C -1.474 -0.492 -0.214
H -2.735 -0.192 1.457
H -3.193 -2.544 0.540
H -0.801 -0.697 -2.823
H 0.412 2.157 1.031
H 0.030 -1.332 1.917
N -2.732 -1.456 3.703
C 3.902 0.527 -2.554
C -0.820 -0.713 2.222
C -4.705 -2.297 2.581
S 5.354 1.591 -2.438
C -1.937 -0.898 1.191
H -2.977 -3.425 3.130
H -2.354 -0.497 -0.868
H 0.999 0.542 0.681
H -0.969 -2.461 -0.886
H -0.789 -2.125 3.873
H 2.882 1.725 -4.010
H 1.356 2.878 -2.399
H -1.024 -0.458 4.357
H 2.038 1.935 -1.084
C -3.201 -2.438 2.719
H -5.114 -3.093 1.959

Frequencies (harmonic, cm-1): 6, 20, 33, 39, 55, 67, 101, 108, 124, 159, 184, 196, 208, 237, 249, 256, 273, 286, 294, 318, 339, 354, 360, 360, 394, 410, 425, 471, 480, 496, 513, 584, 588, 597, 674, 688, 702, 729, 760, 786, 792, 810, 828, 835, 846, 862, 868, 883, 894, 909, 923, 937, 946, 958, 974, 988, 994, 1022, 1042, 1057, 1066, 1071, 1079, 1084, 1096, 1107, 1109, 1120, 1122, 1135, 1153, 1172, 1176, 1188, 1208, 1220, 1236, 1241, 1244, 1261, 1262, 1287, 1291, 1298, 1300, 1303, 1312, 1320, 1328, 1335, 1347, 1358, 1363, 1365, 1375, 1377, 1381, 1386, 1387, 1396, 1398, 1402, 1414, 1420, 1425, 1469, 1471, 1478, 1480, 1486, 1488, 1491, 1494, 1500, 1502, 1503, 1507, 1510, 1516, 1787, 2974, 2996, 3015, 3018, 3020, 3025, 3030, 3030, 3032, 3035, 3037, 3044, 3045, 3046, 3056, 3065, 3073, 3080, 3082, 3092, 3092, 3093, 3097, 3102, 3108, 3108, 3109, 3128, 3471, 3508
Zero-point energy: 12.678 eV
Entropy at 298.15 K (vibrations below 60 cm^-1 counted as 60): 638.8 J/(mol K)
Rotational constants (GHz): 0.560, 0.109, 0.099